Reaction thermochemistry (computed, gas phase, 298.15 K, from a machine-learned potential, ±0.03 eV)

reaction,type,heat of reaction (eV)
CC(=O)n1cnnc1 + ClCl -> O=C(CCl)n1cnnc1 + Cl,chlorination of a saturated carbon,-0.947
CC(=O)n1cnnc1 + ClCl -> CC(=O)n1cnnc1Cl + Cl,chlorination of the aromatic ring,-1.011
CC(=O)n1cnnc1 + C -> CC + O=Cn1cnnc1,exchange of groups with methane,0.458
CC(=O)n1cnnc1 + CN -> CN=C(C)n1cnnc1 + O,imine formation with methylamine,0.099